**Conformers of C1C[C@H]2CCSCO[C@]23CCCN[C@H]3C1, calculated (isolated molecules, atoms numbered as in the SMILES, hydrogens last, machine-learned potential, ±0.1 kcal/mol)**

{"conformer": "1", "shape": "C4 on C3 equatorial; O8 on C9 axial; C10 on C9 equatorial; N13 on C14 equatorial; O8 on C9 axial; C3 on C9 equatorial; C15 on C14 equatorial", "delta_e_kcal_per_mol": 0.00}
{"conformer": "2", "shape": "C4 on C3 equatorial; O8 on C9 axial; C10 on C9 equatorial; N13 on C14 equatorial; O8 on C9 axial; C3 on C9 equatorial; C15 on C14 equatorial", "delta_e_kcal_per_mol": 4.28}
{"conformer": "3", "shape": "differs in other angles", "delta_e_kcal_per_mol": 5.48}
{"conformer": "4", "shape": "differs in other angles", "delta_e_kcal_per_mol": 5.52}
{"conformer": "5", "shape": "differs in other angles", "delta_e_kcal_per_mol": 8.09}